Conformers (calculated, isolated molecules, atoms numbered as in the SMILES, hydrogens last, ±0.4 kJ/mol)

**FC(F)c1ncncc1O[C@@H]1CCCC[C@H]2CCCC[C@@H]2C1**

conformer: shape, ΔE (kJ/mol)
1: F1-C2-C4-N5 121°; C8-C9-O10-C11 7°; C9-O10-C11-C12 -159°; C15 on C16 equatorial; C22 on C21 equatorial, 0.0
2: F1-C2-C4-N5 -23°; C8-C9-O10-C11 9°; C9-O10-C11-C12 -160°; C15 on C16 equatorial; C22 on C21 equatorial, 6.6
3: F1-C2-C4-N5 121°; C8-C9-O10-C11 0°; C9-O10-C11-C12 -75°; C15 on C16 equatorial; C22 on C21 equatorial, 7.6
4: F1-C2-C4-N5 141°; C8-C9-O10-C11 125°; C9-O10-C11-C12 -58°; C15 on C16 equatorial; C22 on C21 equatorial, 16.9
5: F1-C2-C4-N5 121°; C8-C9-O10-C11 -2°; C9-O10-C11-C12 67°; C15 on C16 equatorial; C22 on C21 equatorial, 19.6

**CN(C)C(O)(O)CBr**

1: C1-N2-C4-O5 49°; N2-C4-O5-H15 -176°; N2-C4-O6-H16 -56°; N2-C4-C7-Br8 172°, 0.0
2: C1-N2-C4-O5 70°; N2-C4-O5-H15 94°; N2-C4-O6-H16 50°; N2-C4-C7-Br8 -56°, 2.9
3: C1-N2-C4-O5 -178°; N2-C4-O5-H15 -169°; N2-C4-O6-H16 -76°; N2-C4-C7-Br8 166°, 6.8
4: C1-N2-C4-O5 -157°; N2-C4-O5-H15 42°; N2-C4-O6-H16 -167°; N2-C4-C7-Br8 -65°, 10.4
5: C1-N2-C4-O5 55°; N2-C4-O5-H15 47°; N2-C4-O6-H16 -49°; N2-C4-C7-Br8 180°, 13.8

**O=C(Cc1ccc(F)cc1)OP(=O)(O)O**

1: O1-C2-C3-C4 107°; C2-C3-C4-C5 -86°; O1-C2-O11-P12 -15°; C2-O11-P12-O13 171°; O11-P12-O14-H22 -40°; hydrogen bond O14-H···O1 1.89 Å, 0.0
2: O1-C2-C3-C4 -100°; C2-C3-C4-C5 93°; O1-C2-O11-P12 -6°; C2-O11-P12-O13 165°; O11-P12-O14-H22 -108°; hydrogen bond O15-H···O1 1.88 Å, 1.6
3: O1-C2-C3-C4 103°; C2-C3-C4-C5 90°; O1-C2-O11-P12 9°; C2-O11-P12-O13 80°; O11-P12-O14-H22 -117°; hydrogen bond O15-H···O1 2.02 Å, 2.0
4: O1-C2-C3-C4 2°; C2-C3-C4-C5 88°; O1-C2-O11-P12 8°; C2-O11-P12-O13 -168°; O11-P12-O14-H22 42°; hydrogen bond O14-H···O1 1.89 Å, 2.9

**C=C(C)Cc1cccc(C(C)=O)c1**

1: C1-C2-C4-C5 -116°; C2-C4-C5-C6 71°; C8-C9-C10-C11 2°, 0.0
2: C1-C2-C4-C5 116°; C2-C4-C5-C6 113°; C8-C9-C10-C11 -180°, 0.0
3: C1-C2-C4-C5 116°; C2-C4-C5-C6 -66°; C8-C9-C10-C11 180°, 0.8
4: C1-C2-C4-C5 -2°; C2-C4-C5-C6 92°; C8-C9-C10-C11 -178°, 1.2
5: C1-C2-C4-C5 -1°; C2-C4-C5-C6 -87°; C8-C9-C10-C11 1°, 1.3

**O=C(O)C(CC(F)F)C(=O)O**

1: O1-C2-O3-H12 -1°; O1-C2-C4-C5 99°; C2-C4-C5-C6 173°; C4-C5-C6-F7 -174°; C2-C4-C9-O10 113°, 0.0
2: O1-C2-O3-H12 0°; O1-C2-C4-C5 -48°; C2-C4-C5-C6 -78°; C4-C5-C6-F7 -63°; C2-C4-C9-O10 -133°, 0.8
3: O1-C2-O3-H12 4°; O1-C2-C4-C5 16°; C2-C4-C5-C6 -69°; C4-C5-C6-F7 177°; C2-C4-C9-O10 13°, 3.4
4: O1-C2-O3-H12 177°; O1-C2-C4-C5 74°; C2-C4-C5-C6 -70°; C4-C5-C6-F7 -179°; C2-C4-C9-O10 -23°; hydrogen bond O3-H···O10 1.75 Å, 4.7
5: O1-C2-O3-H12 2°; O1-C2-C4-C5 -123°; C2-C4-C5-C6 59°; C4-C5-C6-F7 -65°; C2-C4-C9-O10 176°; hydrogen bond O11-H···O1 1.74 Å, 5.9

**COCCC(=C=O)CCO**

1: C1-O2-C3-C4 -180°; O2-C3-C4-C5 61°; C3-C4-C5-C6 62°; C4-C5-C8-C9 61°; C5-C8-C9-O10 59°; hydrogen bond O10-H···O2 1.97 Å, 0.0
2: C1-O2-C3-C4 177°; O2-C3-C4-C5 66°; C3-C4-C5-C6 103°; C4-C5-C8-C9 115°; C5-C8-C9-O10 -57°; hydrogen bond O10-H···O2 1.86 Å, 7.4
3: C1-O2-C3-C4 86°; O2-C3-C4-C5 69°; C3-C4-C5-C6 62°; C4-C5-C8-C9 87°; C5-C8-C9-O10 -59°; hydrogen bond O10-H···O2 1.90 Å, 9.7
4: C1-O2-C3-C4 176°; O2-C3-C4-C5 -68°; C3-C4-C5-C6 92°; C4-C5-C8-C9 -78°; C5-C8-C9-O10 172°, 15.7
5: C1-O2-C3-C4 179°; O2-C3-C4-C5 -62°; C3-C4-C5-C6 121°; C4-C5-C8-C9 94°; C5-C8-C9-O10 -173°, 15.8